# Calculated bonds broken and formed (gas phase, 298.15 K, bond dissociation enthalpies in kJ/mol, ±2 kJ/mol)

C=CCC(Cl)CC(=O)O + [H][H] -> C=CCC(C)Cl + O=CO; broken C-C in C=CCC(Cl)CC(=O)O 386.6, H-H in [H][H] 435.4; formed C-H in C=CCC(C)Cl 425.4, C-H in O=CO 411.6; ΔH 822.0 - 837.0 = -15.0 kJ/mol